**Calculated conformers (isolated molecules, atoms numbered as in the SMILES, hydrogens last, ±0.004 eV)**

NN[C@H]1NC[C@H](C(F)F)c2c(cccc2B(O)O)N1:

conformer,shape,energy above the lowest (eV)
1,H20-N1-N2-C3 -33°; N1-N2-C3-N4 170°; C5-C6-C7-F8 163°; C14-C15-B16-O17 -53°; C15-B16-O17-H32 -6°,0.000
2,H20-N1-N2-C3 146°; N1-N2-C3-N4 171°; C5-C6-C7-F8 161°; C14-C15-B16-O17 44°; C15-B16-O17-H32 -175°,0.026
3,H20-N1-N2-C3 -95°; N1-N2-C3-N4 170°; C5-C6-C7-F8 45°; C14-C15-B16-O17 -153°; C15-B16-O17-H32 179°,0.100
4,H20-N1-N2-C3 -80°; N1-N2-C3-N4 178°; C5-C6-C7-F8 58°; C14-C15-B16-O17 142°; C15-B16-O17-H32 -179°,0.170
5,H20-N1-N2-C3 -87°; N1-N2-C3-N4 69°; C5-C6-C7-F8 55°; C14-C15-B16-O17 -149°; C15-B16-O17-H32 178°,0.258

NN[C@H]1NC[C@@H](C(F)F)c2c(cccc2B(O)O)N1:

conformer,shape,energy above the lowest (eV)
1,H20-N1-N2-C3 -86°; N1-N2-C3-N4 173°; C5-C6-C7-F8 -163°; C14-C15-B16-O17 53°; C15-B16-O17-H32 5°,0.000
2,H20-N1-N2-C3 89°; N1-N2-C3-N4 55°; C5-C6-C7-F8 -163°; C14-C15-B16-O17 -142°; C15-B16-O17-H32 178°,0.071
3,H20-N1-N2-C3 -75°; N1-N2-C3-N4 63°; C5-C6-C7-F8 -55°; C14-C15-B16-O17 -39°; C15-B16-O17-H32 -8°,0.118
4,H20-N1-N2-C3 -85°; N1-N2-C3-N4 172°; C5-C6-C7-F8 -161°; C14-C15-B16-O17 150°; C15-B16-O17-H32 -179°,0.129
5,H20-N1-N2-C3 89°; N1-N2-C3-N4 55°; C5-C6-C7-F8 -160°; C14-C15-B16-O17 -27°; C15-B16-O17-H32 176°,0.136